# Bond dissociation enthalpy by substituent, calculated (isolated molecules, 298.15 K, ±0.5 kcal/mol)

substituent: molecule | product | bond dissociation enthalpy (kcal/mol)
- methyl: CC(O)CCC(=O)O | C[CH]O + [CH2]CC(=O)O | 87.6
- amino: NC(O)CCC(=O)O | N[CH]O + [CH2]CC(=O)O | 88.5
- carboxy: O=C(O)CCC(O)C(=O)O | [CH2]CC(=O)O + O=C(O)[CH]O | 76.2
- phenyl: O=C(O)CCC(O)c1ccccc1 | [CH2]CC(=O)O + O[CH]c1ccccc1 | 76.6
- propynyl: CC#CC(O)CCC(=O)O | CC#C[CH]O + [CH2]CC(=O)O | 76.1
- fluoromethyl: O=C(O)CCC(O)CF | [CH2]CC(=O)O + O[CH]CF | 87.9
- 4-nitrophenyl: O=C(O)CCC(O)c1ccc([N+](=O)[O-])cc1 | [CH2]CC(=O)O + O=[N+]([O-])c1ccc([CH]O)cc1 | 74.8
- hydroxy: O=C(O)CCC(O)O | [CH2]CC(=O)O + O[CH]O | 92.7
- hydroxymethyl: O=C(O)CCC(O)CO | [CH2]CC(=O)O + O[CH]CO | 88.1
- acetoxy: CC(=O)OC(O)CCC(=O)O | CC(=O)O[CH]O + [CH2]CC(=O)O | 91.8
- H: O=C(O)CCCO | [CH2]CC(=O)O + [CH2]O | 87.7